# Bond dissociation enthalpy by substituent (calculated, gas phase, 298.15 K, ±1.8 kJ/mol)

substituent	molecule	product	bond dissociation enthalpy (kJ/mol)
2-thienyl	CCC(=C=O)c1cccs1	[CH2]C + O=C=[C]c1cccs1	327.6
hydroxy	CCC(O)=C=O	[CH2]C + O=C=[C]O	347.3
4-pyridyl	CCC(=C=O)c1ccncc1	[CH2]C + O=C=[C]c1ccncc1	366.9
chloro	CCC(Cl)=C=O	[CH2]C + O=C=[C]Cl	380.4
H	CCC=C=O	[CH2]C + [CH]=C=O	382.5
carbamoyl	CCC(=C=O)C(N)=O	[CH2]C + NC(=O)[C]=C=O	394.7
trifluoromethyl	CCC(=C=O)C(F)(F)F	[CH2]C + O=C=[C]C(F)(F)F	408.7

substituent	molecule	product	bond dissociation enthalpy (kJ/mol)
tert-butyl	CC(CC#N)CC(C)(C)C	[CH2]C(CC#N)CC(C)(C)C + [H]	425.0
cyclopropyl	CC(CC#N)CC1CC1	[CH2]C(CC#N)CC1CC1 + [H]	426.1
H	CC(C)CC#N	[CH2]C(C)CC#N + [H]	427.5
acetoxy	CC(=O)OCC(C)CC#N	[CH2]C(CC#N)COC(C)=O + [H]	427.6
bromo	CC(CBr)CC#N	[CH2]C(CBr)CC#N + [H]	427.8
methylthio	CSCC(C)CC#N	[CH2]C(CC#N)CSC + [H]	427.8
benzyl	CC(CC#N)CCc1ccccc1	[CH2]C(CC#N)CCc1ccccc1 + [H]	427.9
aminomethyl	CC(CC#N)CCN	[CH2]C(CC#N)CCN + [H]	428.0
mercapto	CC(CS)CC#N	[CH2]C(CS)CC#N + [H]	428.0
chloro	CC(CCl)CC#N	[CH2]C(CCl)CC#N + [H]	428.1
amino	CC(CN)CC#N	[CH2]C(CN)CC#N + [H]	428.2
hydroxy	CC(CO)CC#N	[CH2]C(CO)CC#N + [H]	428.3
fluoro	CC(CF)CC#N	[CH2]C(CF)CC#N + [H]	428.4
ethyl	CCCC(C)CC#N	[CH2]C(CC#N)CCC + [H]	428.4
methoxy	COCC(C)CC#N	[CH2]C(CC#N)COC + [H]	428.4
carbamoyl	CC(CC#N)CC(N)=O	[CH2]C(CC#N)CC(N)=O + [H]	428.5
acetyl	CC(=O)CC(C)CC#N	[CH2]C(CC#N)CC(C)=O + [H]	428.6
methyl	CCC(C)CC#N	[CH2]C(CC)CC#N + [H]	428.6
phenyl	CC(CC#N)Cc1ccccc1	[CH2]C(CC#N)Cc1ccccc1 + [H]	428.7
isopropyl	CC(C)CC(C)CC#N	[CH2]C(CC#N)CC(C)C + [H]	428.7
hydroxymethyl	CC(CC#N)CCO	[CH2]C(CC#N)CCO + [H]	428.8
dimethylamino	CC(CC#N)CN(C)C	[CH2]C(CC#N)CN(C)C + [H]	428.8
formyl	CC(CC#N)CC=O	[CH2]C(CC#N)CC=O + [H]	429.1
acetamido	CC(=O)NCC(C)CC#N	[CH2]C(CC#N)CNC(C)=O + [H]	429.1
ethynyl	C#CCC(C)CC#N	C#CCC([CH2])CC#N + [H]	429.1
nitro	CC(CC#N)C[N+](=O)[O-]	[CH2]C(CC#N)C[N+](=O)[O-] + [H]	429.2
vinyl	C=CCC(C)CC#N	[CH2]C(CC#N)CC=C + [H]	429.6
methoxycarbonyl	COC(=O)CC(C)CC#N	[CH2]C(CC#N)CC(=O)OC + [H]	429.7
carboxy	CC(CC#N)CC(=O)O	[CH2]C(CC#N)CC(=O)O + [H]	430.0
cyano	CC(CC#N)CC#N	[CH2]C(CC#N)CC#N + [H]	430.2
trifluoromethyl	CC(CC#N)CC(F)(F)F	[CH2]C(CC#N)CC(F)(F)F + [H]	430.3
methylsulfonyl	CC(CC#N)CS(C)(=O)=O	[CH2]C(CC#N)CS(C)(=O)=O + [H]	432.7

substituent	molecule	product	bond dissociation enthalpy (kJ/mol)
methylsulfinyl	CCCNC(=O)CS(C)=O	CC[CH]NC(=O)CS(C)=O + [H]	388.0
aminomethyl	CCCNC(=O)CCN	CC[CH]NC(=O)CCN + [H]	388.3
dimethylamino	CCCNC(=O)CN(C)C	CC[CH]NC(=O)CN(C)C + [H]	389.0
formyl	CCCNC(=O)CC=O	CC[CH]NC(=O)CC=O + [H]	389.3
amino	CCCNC(=O)CN	CC[CH]NC(=O)CN + [H]	389.5
methoxy	CCCNC(=O)COC	CC[CH]NC(=O)COC + [H]	389.6
acetamido	CCCNC(=O)CNC(C)=O	CC[CH]NC(=O)CNC(C)=O + [H]	389.7
methoxycarbonyl	CCCNC(=O)CC(=O)OC	CC[CH]NC(=O)CC(=O)OC + [H]	389.8
acetyl	CCCNC(=O)CC(C)=O	CC[CH]NC(=O)CC(C)=O + [H]	389.9
benzyl	CCCNC(=O)CCc1ccccc1	CC[CH]NC(=O)CCc1ccccc1 + [H]	390.1
mercapto	CCCNC(=O)CS	CC[CH]NC(=O)CS + [H]	390.2
phenyl	CCCNC(=O)Cc1ccccc1	CC[CH]NC(=O)Cc1ccccc1 + [H]	390.3
vinyl	C=CCC(=O)NCCC	C=CCC(=O)N[CH]CC + [H]	390.4
acetoxy	CCCNC(=O)COC(C)=O	CC[CH]NC(=O)COC(C)=O + [H]	390.8
H	CCCNC(C)=O	CC[CH]NC(C)=O + [H]	390.8
carboxy	CCCNC(=O)CC(=O)O	CC[CH]NC(=O)CC(=O)O + [H]	390.9
methylthio	CCCNC(=O)CSC	CC[CH]NC(=O)CSC + [H]	390.9
ethynyl	C#CCC(=O)NCCC	C#CCC(=O)N[CH]CC + [H]	390.9
methylsulfonyl	CCCNC(=O)CS(C)(=O)=O	CC[CH]NC(=O)CS(C)(=O)=O + [H]	391.0
chloro	CCCNC(=O)CCl	CC[CH]NC(=O)CCl + [H]	391.0
carbamoyl	CCCNC(=O)CC(N)=O	CC[CH]NC(=O)CC(N)=O + [H]	391.1
fluoro	CCCNC(=O)CF	CC[CH]NC(=O)CF + [H]	391.2
methyl	CCCNC(=O)CC	CC[CH]NC(=O)CC + [H]	391.3
bromo	CCCNC(=O)CBr	CC[CH]NC(=O)CBr + [H]	391.5
peroxycarboxy	CCCNC(=O)CC(=O)OO	CC[CH]NC(=O)CC(=O)OO + [H]	391.5
tert-butyl	CCCNC(=O)CC(C)(C)C	CC[CH]NC(=O)CC(C)(C)C + [H]	391.5
hydroxymethyl	CCCNC(=O)CCO	CC[CH]NC(=O)CCO + [H]	391.8
nitro	CCCNC(=O)C[N+](=O)[O-]	CC[CH]NC(=O)C[N+](=O)[O-] + [H]	392.1
cyano	CCCNC(=O)CC#N	CC[CH]NC(=O)CC#N + [H]	392.5
ethyl	CCCNC(=O)CCC	CC[CH]NC(=O)CCC + [H]	392.7
isopropyl	CCCNC(=O)CC(C)C	CC[CH]NC(=O)CC(C)C + [H]	392.9
2-hydroxyethyl	CCCNC(=O)CCCO	CC[CH]NC(=O)CCCO + [H]	393.2
hydroxy	CCCNC(=O)CO	CC[CH]NC(=O)CO + [H]	393.9
chloromethyl	CCCNC(=O)CCCl	CC[CH]NC(=O)CCCl + [H]	394.3
cyclopropyl	CCCNC(=O)CC1CC1	CC[CH]NC(=O)CC1CC1 + [H]	394.8
phosphono	CCCNC(=O)CP(=O)(O)O	CC[CH]NC(=O)CP(=O)(O)O + [H]	395.0
nitrooxy	CCCNC(=O)CO[N+](=O)[O-]	CC[CH]NC(=O)CO[N+](=O)[O-] + [H]	395.4
trifluoromethyl	CCCNC(=O)CC(F)(F)F	CC[CH]NC(=O)CC(F)(F)F + [H]	402.8